Bond dissociation enthalpies (calculated, isolated molecules, 298.15 K, from a machine-learned potential, ±0.5 kcal/mol):

CC(C)(CN)CF:

bond	radicals formed	bond dissociation enthalpy (kcal/mol)
C-F	[CH2]C(C)(C)CN + fluorine atom, [F]	114.1
C-H	[CH2]C(C)(CN)CF + hydrogen atom, [H]	102.1
C-H	CC(C)([CH]F)CN + hydrogen atom, [H]	100.7
N-H	CC(C)(C[NH])CF + hydrogen atom, [H]	98.9
C-H	CC(C)([CH]N)CF + hydrogen atom, [H]	93.5
C-C	C[C](C)CN + [CH2]F	90.5
C-C	methyl radical, [CH3] + C[C](CN)CF	88.5
C-N	[CH2]C(C)(C)CF + amino radical, [NH2]	86.7
C-C	C[C](C)CF + [CH2]N	80.6

COc1ccc(CO)cn1:

bond	radicals formed	bond dissociation enthalpy (kcal/mol)
C-H	COc1[c]cc(CO)cn1 + hydrogen atom, [H]	114.5
C-H	COc1c[c]c(CO)cn1 + hydrogen atom, [H]	113.0
C-H	COc1ccc(CO)[c]n1 + hydrogen atom, [H]	108.0
O-H	COc1ccc(C[O])cn1 + hydrogen atom, [H]	105.7
C-O	methoxy radical, C[O] + OCc1cc[c]nc1	104.7
C-C	COc1cc[c]cn1 + [CH2]O	101.1
C-H	[CH2]Oc1ccc(CO)cn1 + hydrogen atom, [H]	98.4
C-H	COc1ccc([CH]O)cn1 + hydrogen atom, [H]	84.4
C-O	[CH2]c1ccc(OC)nc1 + hydroxyl radical, [OH]	81.7
C-O	methyl radical, [CH3] + [O]c1ccc(CO)cn1	72.9

C=CCNS(=O)(=O)c1cccc(S(C)(=O)=O)c1:

bond	radicals formed	bond dissociation enthalpy (kcal/mol)
C-H	C=CCNS(=O)(=O)c1[c]c(S(C)(=O)=O)ccc1 + hydrogen atom, [H]	115.1
C-H	C=CCNS(=O)(=O)c1cc[c]c(S(C)(=O)=O)c1 + hydrogen atom, [H]	114.7
C-H	C=CCNS(=O)(=O)c1[c]ccc(S(C)(=O)=O)c1 + hydrogen atom, [H]	114.7
C-H	C=CCNS(=O)(=O)c1c[c]cc(S(C)(=O)=O)c1 + hydrogen atom, [H]	113.2
C-H	[CH]=CCNS(=O)(=O)c1cccc(S(C)(=O)=O)c1 + hydrogen atom, [H]	111.2
C-H	C=[C]CNS(=O)(=O)c1cccc(S(C)(=O)=O)c1 + hydrogen atom, [H]	109.1
C-H	[CH2]S(=O)(=O)c1cccc(S(=O)(=O)NCC=C)c1 + hydrogen atom, [H]	104.5
N-H	C=CC[N]S(=O)(=O)c1cccc(S(C)(=O)=O)c1 + hydrogen atom, [H]	101.9
C-C	vinyl radical, [CH]=C + [CH2]NS(=O)(=O)c1cccc(S(C)(=O)=O)c1	95.8
C-S	C=CCN[S](=O)=O + CS(=O)(=O)c1c[c]ccc1	84.4
C-S	C=CCNS(=O)(=O)c1c[c]ccc1 + C[S](=O)=O	82.1
C-H	C=C[CH]NS(=O)(=O)c1cccc(S(C)(=O)=O)c1 + hydrogen atom, [H]	80.9
N-S	C=CC[NH] + CS(=O)(=O)c1cccc([S](=O)=O)c1	75.7
C-N	allyl radical, [CH2]C=C + CS(=O)(=O)c1cccc(S([NH])(=O)=O)c1	75.6
C-S	C=CCNS(=O)(=O)c1cccc([S](=O)=O)c1 + methyl radical, [CH3]	72.7

C=CCCC(=O)N=[N+]=[N-]:

bond	radicals formed	bond dissociation enthalpy (kcal/mol)
C-H	[CH]=CCCC(=O)N=[N+]=[N-] + hydrogen atom, [H]	110.8
C-H	C=[C]CCC(=O)N=[N+]=[N-] + hydrogen atom, [H]	108.2
C-C	vinyl radical, [CH]=C + [CH2]CC(=O)N=[N+]=[N-]	100.4
C-H	C=CC[CH]C(=O)N=[N+]=[N-] + hydrogen atom, [H]	93.1
C-C	[CH2]CC=C + [N-]=[N+]=N[C]=O	90.5
C-H	C=C[CH]CC(=O)N=[N+]=[N-] + hydrogen atom, [H]	86.2
C-N	C=CCC[C]=O + [N]=[N+]=[N-]	78.4
C-C	allyl radical, [CH2]C=C + [CH2]C(=O)N=[N+]=[N-]	70.6

NCNC(=O)Cc1ccccc1:

bond	radicals formed	bond dissociation enthalpy (kcal/mol)
C-H	NCNC(=O)Cc1cc[c]cc1 + hydrogen atom, [H]	113.1
C-H	NCNC(=O)Cc1[c]cccc1 + hydrogen atom, [H]	112.8
C-H	NCNC(=O)Cc1c[c]ccc1 + hydrogen atom, [H]	112.7
N-H	NC[N]C(=O)Cc1ccccc1 + hydrogen atom, [H]	109.2
N-H	[NH]CNC(=O)Cc1ccccc1 + hydrogen atom, [H]	102.9
C-C	[CH2]C(=O)NCN + phenyl radical, [c]1ccccc1	100.1
C-N	[NH]CN + O=[C]Cc1ccccc1	98.4
C-H	N[CH]NC(=O)Cc1ccccc1 + hydrogen atom, [H]	93.6
C-N	[CH2]N + [NH]C(=O)Cc1ccccc1	93.6
C-H	NCNC(=O)[CH]c1ccccc1 + hydrogen atom, [H]	89.0
C-N	amino radical, [NH2] + [CH2]NC(=O)Cc1ccccc1	82.8
C-C	NCN[C]=O + benzyl radical, [CH2]c1ccccc1	76.5

O=C(C[SiH3])Cc1ccccc1:

bond	radicals formed	bond dissociation enthalpy (kcal/mol)
C-H	O=C(C[SiH3])Cc1cc[c]cc1 + hydrogen atom, [H]	113.0
C-H	O=C(C[SiH3])Cc1c[c]ccc1 + hydrogen atom, [H]	112.7
C-H	O=C(C[SiH3])Cc1[c]cccc1 + hydrogen atom, [H]	112.6
C-C	[CH2]C(=O)C[SiH3] + phenyl radical, [c]1ccccc1	97.7
C-H	O=C([CH][SiH3])Cc1ccccc1 + hydrogen atom, [H]	94.9
Si-H	O=C(C[SiH2])Cc1ccccc1 + hydrogen atom, [H]	92.1
C-H	O=C([CH]c1ccccc1)C[SiH3] + hydrogen atom, [H]	84.4
C-C	O=[C]Cc1ccccc1 + [CH2][SiH3]	84.0
C-Si	[CH2]C(=O)Cc1ccccc1 + [SiH3]	82.7
C-C	O=[C]C[SiH3] + benzyl radical, [CH2]c1ccccc1	71.9

CCc1cccc2cc(C(=O)OC)[nH]c12:

bond	radicals formed	bond dissociation enthalpy (kcal/mol)
C-H	CCc1cccc2[c]c(C(=O)OC)[nH]c12 + hydrogen atom, [H]	120.5
C-C	CCc1cccc2c[c][nH]c12 + CO[C]=O	116.9
C-H	CCc1cc[c]c2cc(C(=O)OC)[nH]c12 + hydrogen atom, [H]	113.5
C-H	CCc1c[c]cc2cc(C(=O)OC)[nH]c12 + hydrogen atom, [H]	113.0
C-H	CCc1[c]ccc2cc(C(=O)OC)[nH]c12 + hydrogen atom, [H]	112.9
C-C	ethyl radical, [CH2]C + COC(=O)c1cc2ccc[c]c2[nH]1	104.0
C-O	CCc1cccc2cc([C]=O)[nH]c12 + methoxy radical, C[O]	101.1
C-H	[CH2]Cc1cccc2cc(C(=O)OC)[nH]c12 + hydrogen atom, [H]	101.0
C-H	[CH2]OC(=O)c1cc2cccc(CC)c2[nH]1 + hydrogen atom, [H]	99.1
N-H	CCc1cccc2c1[N]C(C(=O)OC)=C2 + hydrogen atom, [H]	95.5
C-O	CCc1cccc2cc(C([O])=O)[nH]c12 + methyl radical, [CH3]	89.6
C-H	C[CH]c1cccc2cc(C(=O)OC)[nH]c12 + hydrogen atom, [H]	86.5
C-C	methyl radical, [CH3] + [CH2]c1cccc2cc(C(=O)OC)[nH]c12	76.5

FC(F)(F)c1c[nH]c2cc(Br)ccc12:

bond	radicals formed	bond dissociation enthalpy (kcal/mol)
C-F	fluorine atom, [F] + F[C](F)c1c[nH]c2cc(Br)ccc12	121.0
C-H	FC(F)(F)c1[c][nH]c2cc(Br)ccc12 + hydrogen atom, [H]	120.9
C-C	F[C](F)F + Brc1ccc2[c]c[nH]c2c1	118.8
C-H	FC(F)(F)c1c[nH]c2[c]c(Br)ccc12 + hydrogen atom, [H]	115.1
C-H	FC(F)(F)c1c[nH]c2cc(Br)[c]cc12 + hydrogen atom, [H]	114.6
C-H	FC(F)(F)c1c[nH]c2cc(Br)c[c]c12 + hydrogen atom, [H]	114.3
N-H	FC(F)(F)C1=C[N]c2cc(Br)ccc21 + hydrogen atom, [H]	95.5
C-Br	FC(F)(F)c1c[nH]c2c[c]ccc12 + bromine atom, [Br]	82.2